Computed electron affinities of radicals (gas phase, 298.15 K, ±0.02 eV):

| radical | anion | electron affinity (eV) |
| --- | --- | --- |
| [CH2]S(=O)(=O)C=CC=CC1CC1 | [CH2-]S(=O)(=O)C=CC=CC1CC1 | 2.258 |